**Proton affinities, calculated (gas phase, 298.15 K, ±2 kJ/mol)**

CC(C)c1ccncc1C(N)=O

{"ion_formed": "CC(C)c1cc[nH+]cc1C(N)=O", "atom": "N", "proton_affinity_kj_per_mol": 940}
{"ion_formed": "CC(C)c1ccncc1C(N)=[OH+]", "atom": "O", "proton_affinity_kj_per_mol": 880}

CSc1ccc(Br)[nH]1

{"ion_formed": "C[SH+]c1ccc(Br)[nH]1", "atom": "S", "proton_affinity_kj_per_mol": 829}

COCC=NCC(=O)O

{"ion_formed": "COCC=[NH+]CC(=O)O", "atom": "N", "proton_affinity_kj_per_mol": 947}

O=[N+]([O-])C1COC([N+](=O)[O-])C1

{"ion_formed": "O=[N+]([O-])C1C[OH+]C([N+](=O)[O-])C1", "atom": "O", "proton_affinity_kj_per_mol": 730}

C=CC1CCCCC1(C(=O)Nc1nsc(Br)n1)C(F)(F)F

{"ion_formed": "C=CC1CCCCC1(C(=O)Nc1nc(Br)s[nH+]1)C(F)(F)F", "atom": "N", "proton_affinity_kj_per_mol": 919}
{"ion_formed": "C=CC1CCCCC1(C(=O)Nc1nsc(Br)[nH+]1)C(F)(F)F", "atom": "N", "proton_affinity_kj_per_mol": 917}
{"ion_formed": "C=CC1CCCCC1(C(=[OH+])Nc1nsc(Br)n1)C(F)(F)F", "atom": "O", "proton_affinity_kj_per_mol": 908}

O=Cc1cccc(S(=O)(=O)NCF)c1

{"ion_formed": "O=S(=O)(NCF)c1cccc(C=[OH+])c1", "atom": "O", "proton_affinity_kj_per_mol": 816}
{"ion_formed": "O=Cc1cccc(S(=O)(=[OH+])NCF)c1", "atom": "O", "proton_affinity_kj_per_mol": 786}

CC(CC(F)(F)F)S(C)(=O)=O

{"ion_formed": "CC(CC(F)(F)F)S(C)(=O)=[OH+]", "atom": "O", "proton_affinity_kj_per_mol": 807}

CSCC(=O)NCS(C)(=O)=O

{"ion_formed": "CSCC(=[OH+])NCS(C)(=O)=O", "atom": "O", "proton_affinity_kj_per_mol": 878}
{"ion_formed": "C[SH+]CC(=O)NCS(C)(=O)=O", "atom": "S", "proton_affinity_kj_per_mol": 851}

NC(=O)c1nccc(CO)n1

{"ion_formed": "NC(=O)c1nccc(CO)[nH+]1", "atom": "N", "proton_affinity_kj_per_mol": 938}
{"ion_formed": "NC(=O)c1nc(CO)cc[nH+]1", "atom": "N", "proton_affinity_kj_per_mol": 933}
{"ion_formed": "NC(=[OH+])c1nccc(CO)n1", "atom": "O", "proton_affinity_kj_per_mol": 921}

FC(F)(F)N1CC1c1ccccc1

{"ion_formed": "FC(F)(F)[NH+]1CC1c1ccccc1", "atom": "N", "proton_affinity_kj_per_mol": 858}

COCC(Br)CCCO

{"ion_formed": "C[OH+]CC(Br)CCCO", "atom": "O", "proton_affinity_kj_per_mol": 877}